Computed bond lengths and angles (isolated molecules, atoms numbered as in the SMILES, hydrogens last)

**Cc1ccc(/N=N/c2cscn2)cc1C(F)(F)F**

bond: length (Å)
C1-C2: 1.503
C2:C3: 1.398
C3:C4: 1.385
C4:C5: 1.393
C5-N6: 1.420
N6=N7: 1.254
N7-C8: 1.409
C8:C9: 1.371
C9:S10: 1.699
S10:C11: 1.723
C11:N12: 1.299
C5:C13: 1.390
C13:C14: 1.389
C14-C15: 1.503
C15-F16: 1.335
C15-F17: 1.341
C15-F18: 1.342
C14:C2: 1.401
N12:C8: 1.370
C1-H19: 1.089
C1-H20: 1.087
C1-H21: 1.087
C3-H22: 1.082
C4-H23: 1.080
C9-H24: 1.075
C11-H25: 1.078
C13-H26: 1.079

angle: value (degrees)
C1-C2-C3: 119.5
C1-C2-C14: 122.9
C3-C2-C14: 117.6
C2-C3-C4: 122.1
C3-C4-C5: 119.2
C4-C5-N6: 124.5
C4-C5-C13: 120.0
N6-C5-C13: 115.5
C5-N6-N7: 113.9
N6-N7-C8: 113.1
N7-C8-C9: 127.6
N7-C8-N12: 116.4
C9-C8-N12: 116.0
C8-C9-S10: 109.4

**Cc1ccc(N[C@]2(N(C)C)CSCC[C@H]2B(O)O)cc1B(O)O**

bond: length (Å)
C1-C2: 1.505
C2:C3: 1.395
C3:C4: 1.386
C4:C5: 1.398
C5-N6: 1.407
N6-C7: 1.474
C7-N8: 1.493
N8-C9: 1.460
N8-C10: 1.464
C7-C11: 1.544
C11-S12: 1.800
S12-C13: 1.804
C13-C14: 1.519
C14-C15: 1.540
C15-B16: 1.611
B16-O17: 1.368
B16-O18: 1.349
C5:C19: 1.395
C19:C20: 1.403
C20-B21: 1.569
B21-O22: 1.361
B21-O23: 1.370
C20:C2: 1.405
C15-C7: 1.551
C1-H24: 1.088
C1-H25: 1.088
C1-H26: 1.089
C3-H27: 1.083
C4-H28: 1.084
N6-H29: 1.009
C9-H30: 1.096
C9-H31: 1.088
C9-H32: 1.087
C10-H33: 1.086
C10-H34: 1.095
C10-H35: 1.087
C11-H36: 1.090
C11-H37: 1.088
C13-H38: 1.089
C13-H39: 1.092
C14-H40: 1.090
C14-H41: 1.095
C15-H42: 1.094
O17-H43: 0.956
O18-H44: 0.981
C19-H45: 1.080
O22-H46: 0.960
O23-H47: 0.957

angle: value (degrees)
C1-C2-C3: 119.4
C1-C2-C20: 122.6
C3-C2-C20: 118.0
C2-C3-C4: 121.9
C3-C4-C5: 120.9
C4-C5-N6: 118.3
C4-C5-C19: 117.2
N6-C5-C19: 124.4
C5-N6-C7: 126.4
N6-C7-N8: 111.5
N6-C7-C11: 106.7
N6-C7-C15: 114.5
N8-C7-C11: 105.8
N8-C7-C15: 109.5

**Cc1ccc(NCc2nccnc2/C=C\C=O)cn1**

bond: length (Å)
C1-C2: 1.498
C2:C3: 1.396
C3:C4: 1.387
C4:C5: 1.391
C5-N6: 1.417
N6-C7: 1.471
C7-C8: 1.509
C8:N9: 1.337
N9:C10: 1.331
C10:C11: 1.389
C11:N12: 1.329
N12:C13: 1.341
C13-C14: 1.472
C14=C15: 1.343
C15-C16: 1.472
C16=O17: 1.215
C5:C18: 1.394
C18:N19: 1.331
N19:C2: 1.340
C13:C8: 1.410
C1-H20: 1.086
C1-H21: 1.092
C1-H22: 1.089
C3-H23: 1.082
C4-H24: 1.083
N6-H25: 1.012
C7-H26: 1.087
C7-H27: 1.087
C10-H28: 1.082
C11-H29: 1.082
C14-H30: 1.083
C15-H31: 1.083
C16-H32: 1.096
C18-H33: 1.084

angle: value (degrees)
C1-C2-C3: 121.2
C1-C2-N19: 117.3
C3-C2-N19: 121.5
C2-C3-C4: 119.7
C3-C4-C5: 118.9
C4-C5-N6: 123.4
C4-C5-C18: 117.3
N6-C5-C18: 119.3
C5-N6-C7: 113.8
N6-C7-C8: 111.6
C7-C8-N9: 114.6
C7-C8-C13: 124.0
N9-C8-C13: 121.1
C8-N9-C10: 117.4

**Cc1ccc(NN)cc1N(C)C(=O)c1cc(COC2CC2)ns1**

bond: length (Å)
C1-C2: 1.502
C2:C3: 1.393
C3:C4: 1.389
C4:C5: 1.393
C5-N6: 1.403
N6-N7: 1.414
C5:C8: 1.395
C8:C9: 1.389
C9-N10: 1.427
N10-C11: 1.458
N10-C12: 1.365
C12=O13: 1.223
C12-C14: 1.486
C14:C15: 1.373
C15:C16: 1.416
C16-C17: 1.505
C17-O18: 1.414
O18-C19: 1.398
C19-C20: 1.483
C20-C21: 1.516
C16:N22: 1.321
N22:S23: 1.641
C9:C2: 1.399
S23:C14: 1.708
C21-C19: 1.499
C1-H24: 1.091
C1-H25: 1.089
C1-H26: 1.088
C3-H27: 1.082
C4-H28: 1.079
N6-H29: 1.010
N7-H30: 1.014
N7-H31: 1.009
C8-H32: 1.084
C11-H33: 1.091
C11-H34: 1.086
C11-H35: 1.086
C15-H36: 1.078
C17-H37: 1.089
C17-H38: 1.093
C19-H39: 1.084
C20-H40: 1.079
C20-H41: 1.080
C21-H42: 1.079
C21-H43: 1.080

angle: value (degrees)
C1-C2-C3: 121.3
C1-C2-C9: 121.7
C3-C2-C9: 117.0
C2-C3-C4: 122.5
C3-C4-C5: 119.7
C4-C5-N6: 122.3
C4-C5-C8: 118.9
N6-C5-C8: 118.7
C5-N6-N7: 115.5
C5-C8-C9: 120.6
C8-C9-N10: 118.9
C8-C9-C2: 121.4
N10-C9-C2: 119.7
C9-N10-C11: 117.7

**Cc1ccc(NO)cc1[N+](=O)[O-]**

bond: length (Å)
C1-C2: 1.502
C2:C3: 1.399
C3:C4: 1.384
C4:C5: 1.396
C5-N6: 1.411
N6-O7: 1.419
C5:C8: 1.385
C8:C9: 1.390
C9-N10: 1.469
N10=O11: 1.223
N10-O12: 1.223
C9:C2: 1.393
C1-H13: 1.088
C1-H14: 1.088
C1-H15: 1.087
C3-H16: 1.081
C4-H17: 1.082
N6-H18: 1.012
O7-H19: 0.960
C8-H20: 1.077

angle: value (degrees)
C1-C2-C3: 119.5
C1-C2-C9: 125.4
C3-C2-C9: 115.2
C2-C3-C4: 122.6
C3-C4-C5: 120.2
C4-C5-N6: 118.5
C4-C5-C8: 119.2
N6-C5-C8: 122.1
C5-N6-O7: 111.7
C5-C8-C9: 118.9
C8-C9-N10: 115.5
C8-C9-C2: 124.0
N10-C9-C2: 120.5
C9-N10-O11: 117.6

**Cc1ccc(NS(=O)(=O)[C@]2(S(C)(=O)=O)CCCCC[C@H]2N(C)C)[nH]1**

bond: length (Å)
C1-C2: 1.489
C2:C3: 1.374
C3:C4: 1.425
C4:C5: 1.371
C5-N6: 1.406
N6-S7: 1.630
S7=O8: 1.427
S7=O9: 1.432
S7-C10: 1.841
C10-S11: 1.833
S11-C12: 1.767
S11=O13: 1.437
S11=O14: 1.434
C10-C15: 1.549
C15-C16: 1.532
C16-C17: 1.527
C17-C18: 1.529
C18-C19: 1.531
C19-C20: 1.540
C20-N21: 1.482
N21-C22: 1.462
N21-C23: 1.464
C5:N24: 1.370
N24:C2: 1.373
C20-C10: 1.571
C1-H25: 1.091
C1-H26: 1.087
C1-H27: 1.090
C3-H28: 1.076
C4-H29: 1.075
N6-H30: 1.022
C12-H31: 1.085
C12-H32: 1.089
C12-H33: 1.085
C15-H34: 1.090
C15-H35: 1.093
C16-H36: 1.088
C16-H37: 1.091
C17-H38: 1.091
C17-H39: 1.093
C18-H40: 1.092
C18-H41: 1.092
C19-H42: 1.088
C19-H43: 1.087
C20-H44: 1.091
C22-H45: 1.099
C22-H46: 1.089
C22-H47: 1.086
C23-H48: 1.090
C23-H49: 1.082
C23-H50: 1.097
N24-H51: 1.005

angle: value (degrees)
C1-C2-C3: 131.2
C1-C2-N24: 121.6
C3-C2-N24: 107.2
C2-C3-C4: 108.2
C3-C4-C5: 106.4
C4-C5-N6: 130.9
C4-C5-N24: 108.5
N6-C5-N24: 120.3
C5-N6-S7: 123.0
N6-S7-O8: 107.6
N6-S7-O9: 107.3
N6-S7-C10: 109.7
O8-S7-O9: 119.5
O8-S7-C10: 103.9